## Electron affinities of radicals (computed, isolated molecules, 298.15 K, ±0.02 eV)

| radical | anion | electron affinity (eV) |
| --- | --- | --- |
| CC[C](N)C(=O)OCC#N | CC[C-](N)C(=O)OCC#N | 1.440 |
| CCC([NH])C(=O)OCC#N | CCC([NH-])C(=O)OCC#N | 1.662 |
| CCC(N)C(=O)O[CH]C#N | CCC(N)C(=O)O[CH-]C#N | 1.850 |